Computed positions (Å), relaxed molecules. Atoms in the order of the SMILES, hydrogens last

atom	x (Å)	y (Å)	z (Å)
C1	-2.912	-0.433	-3.156
O2	-2.271	-1.311	-2.220
C3	-1.824	-0.711	-1.115
O4	-1.949	0.462	-0.875
C5	-1.159	-1.714	-0.191
N6	-0.471	-1.057	0.892
C7	-1.276	-0.669	2.037
C8	0.696	-0.435	0.557
O9	1.188	-0.613	-0.552
C10	1.341	0.441	1.606
C11	2.717	0.987	1.231
C12	2.737	2.005	0.091
O13	2.917	1.435	-1.185
H14	-3.174	-1.053	-4.004
H15	-2.227	0.357	-3.452
H16	-3.798	0.009	-2.710
H17	-1.925	-2.374	0.215
H18	-0.461	-2.310	-0.773
H19	-1.915	-1.506	2.311
H20	-1.901	0.196	1.809
H21	-0.644	-0.441	2.888
H22	0.659	1.270	1.814
H23	1.416	-0.131	2.533
H24	3.116	1.466	2.127
H25	3.394	0.170	0.976
H26	3.575	2.686	0.235
H27	1.819	2.607	0.126
H28	2.337	0.662	-1.221

Bonds of each atom but hydrogen, with their lengths:
C1: O2 1.435, H14 1.083, H15 1.087, H16 1.086
O2: C1 1.435, C3 1.334
C3: O2 1.334, O4 1.204, C5 1.517
O4: C3 1.204
C5: C3 1.517, N6 1.441, H17 1.090, H18 1.087
N6: C5 1.441, C7 1.452, C8 1.364
C7: N6 1.452, H19 1.088, H20 1.091, H21 1.084
C8: N6 1.364, O9 1.226, C10 1.511
O9: C8 1.226
C10: C8 1.511, C11 1.527, H22 1.093, H23 1.092
C11: C10 1.527, C12 1.529, H24 1.092, H25 1.091
C12: C11 1.529, O13 1.409, H26 1.089, H27 1.098
O13: C12 1.409, H28 0.967

Double bonds: C3=O4, C8=O9

SMILES: COC(=O)CN(C)C(=O)CCCO

atom	x (Å)	y (Å)	z (Å)
C1	1.205	-0.369	2.333
C2	0.906	0.644	1.519
C3	1.316	0.735	0.082
C4	2.396	1.805	-0.072
O5	3.571	1.494	0.648
C6	0.121	1.064	-0.826
C7	-0.912	-0.028	-0.838
C8	-0.745	-1.144	-1.656
C9	-1.662	-2.188	-1.650
C10	-2.764	-2.110	-0.809
Cl11	-3.917	-3.403	-0.794
C12	-2.958	-1.010	0.015
C13	-2.029	0.023	-0.006
H14	0.903	-0.367	3.370
H15	1.745	-1.234	1.972
H16	0.357	1.496	1.912
H17	1.747	-0.221	-0.226
H18	2.690	1.886	-1.117
H19	1.990	2.777	0.238
H20	3.307	1.251	1.540
H21	0.488	1.234	-1.840
H22	-0.334	2.000	-0.489
H23	0.114	-1.201	-2.314
H24	-1.532	-3.048	-2.289
H25	-3.824	-0.966	0.659
H26	-2.179	0.881	0.635

Bonds of each atom but hydrogen, with their lengths:
C1: C2 1.333, H14 1.080, H15 1.082
C2: C1 1.333, C3 1.497, H16 1.087
C3: C2 1.497, C4 1.528, C6 1.536, H17 1.093
C4: C3 1.528, O5 1.413, H18 1.089, H19 1.098
O5: C4 1.413, H20 0.961
C6: C3 1.536, C7 1.503, H21 1.092, H22 1.094
C7: C6 1.503, C8 1.394, C13 1.394
C8: C7 1.394, C9 1.390, H23 1.084
C9: C8 1.390, C10 1.388, H24 1.079
C10: C9 1.388, Cl11 1.732, C12 1.388
Cl11: C10 1.732
C12: C10 1.388, C13 1.389, H25 1.080
C13: C7 1.394, C12 1.389, H26 1.081

Double bond: C1=C2
Aromatic bonds: C7:C8, C7:C13, C8:C9, C9:C10, C10:C12, C12:C13

C3 [C@H]: H17, C4, C6 anticlockwise seen from C2

SMILES: C=C[C@H](CO)Cc1ccc(Cl)cc1

atom	x (Å)	y (Å)	z (Å)
C1	1.979	-1.693	1.511
S2	0.478	-2.217	0.752
O3	0.807	-2.970	-0.414
O4	-0.379	-2.750	1.772
C5	-0.282	-0.722	0.256
C6	-0.048	0.156	-0.782
C7	-1.017	1.158	-0.596
C8	-1.289	2.370	-1.436
C9	-0.073	2.867	-2.078
N10	0.897	3.232	-2.588
N11	-1.784	0.917	0.468
N12	-1.314	-0.226	0.970
H13	1.746	-1.032	2.340
H14	2.462	-2.601	1.868
H15	2.596	-1.199	0.767
H16	0.699	0.081	-1.552
H17	-2.017	2.140	-2.214
H18	-1.714	3.153	-0.811
H19	-1.745	-0.664	1.768

Bonds of each atom but hydrogen, with their lengths:
C1: S2 1.762, H13 1.086, H14 1.089, H15 1.085
S2: C1 1.762, O3 1.426, O4 1.435, C5 1.749
O3: S2 1.426
O4: S2 1.435
C5: S2 1.749, C6 1.380, N12 1.349
C6: C5 1.380, C7 1.406, H16 1.075
C7: C6 1.406, C8 1.500, N11 1.334
C8: C7 1.500, C9 1.462, H17 1.090, H18 1.088
C9: C8 1.462, N10 1.155
N10: C9 1.155
N11: C7 1.334, N12 1.334
N12: C5 1.349, N11 1.334, H19 1.007

Double bonds: S2=O3, S2=O4
Triple bond: C9#N10
Aromatic bonds: C5:C6, C5:N12, C6:C7, C7:N11, N11:N12

SMILES: CS(=O)(=O)c1cc(CC#N)n[nH]1

atom	x (Å)	y (Å)	z (Å)
N1	2.934	-2.302	-1.237
C2	3.975	-1.589	-0.757
O3	5.138	-1.907	-0.910
C4	3.619	-0.321	0.018
C5	2.196	-0.020	0.127
C6	1.006	0.185	0.184
C7	-0.400	0.437	0.253
C8	-1.038	1.202	-0.729
C9	-2.400	1.449	-0.663
C10	-3.165	0.939	0.388
N11	-4.541	1.137	0.425
C12	-2.531	0.171	1.369
C13	-1.170	-0.075	1.302
H14	3.127	-3.141	-1.752
H15	1.990	-1.995	-1.093
H16	4.149	0.496	-0.471
H17	4.065	-0.432	1.006
H18	-0.457	1.607	-1.545
H19	-2.878	2.040	-1.433
H20	-4.863	1.950	-0.073
H21	-4.953	1.072	1.340
H22	-3.112	-0.237	2.186
H23	-0.690	-0.667	2.069

Bonds of each atom but hydrogen, with their lengths:
N1: C2 1.350, H14 1.003, H15 1.003
C2: N1 1.350, O3 1.215, C4 1.528
O3: C2 1.215
C4: C2 1.528, C5 1.459, H16 1.090, H17 1.090
C5: C4 1.459, C6 1.209
C6: C5 1.209, C7 1.430
C7: C6 1.430, C8 1.399, C13 1.398
C8: C7 1.399, C9 1.386, H18 1.080
C9: C8 1.386, C10 1.396, H19 1.082
C10: C9 1.396, N11 1.391, C12 1.398
N11: C10 1.391, H20 1.006, H21 1.006
C12: C10 1.398, C13 1.385, H22 1.082
C13: C7 1.398, C12 1.385, H23 1.081

Double bond: C2=O3
Triple bond: C5#C6
Aromatic bonds: C7:C8, C7:C13, C8:C9, C9:C10, C10:C12, C12:C13

SMILES: NC(=O)CC#Cc1ccc(N)cc1